## Bond lengths and angles (computed, gas phase, atoms numbered as in the SMILES, hydrogens last)

### CSN1CCC([N+](=O)[O-])CC1

bond     length (Å)
C1-S2    1.808
S2-N3    1.688
N3-C4    1.459
C4-C5    1.523
C5-C6    1.519
C6-N7    1.501
N7=O8    1.222
N7-O9    1.221
C6-C10   1.519
C10-C11  1.522
C11-N3   1.459
C1-H12   1.089
C1-H13   1.088
C1-H14   1.088
C4-H15   1.088
C4-H16   1.101
C5-H17   1.089
C5-H18   1.091
C6-H19   1.088
C10-H20  1.089
C10-H21  1.090
C11-H22  1.101
C11-H23  1.088

angle       value (degrees)
C1-S2-N3    105.1
S2-N3-C4    115.2
S2-N3-C11   115.2
C4-N3-C11   112.4
N3-C4-C5    110.1
C4-C5-C6    109.2
C5-C6-N7    109.7
C5-C6-C10   110.7
N7-C6-C10   109.7
C6-N7-O8    117.5
C6-N7-O9    117.3
O8-N7-O9    125.2
C6-C10-C11  109.2
C10-C11-N3  110.1

### CC(=O)NC(O)(O)CC(=O)O

bond     length (Å)
C1-C2    1.502
C2=O3    1.231
C2-N4    1.350
N4-C5    1.460
C5-O6    1.386
C5-O7    1.401
C5-C8    1.519
C8-C9    1.503
C9=O10   1.209
C9-O11   1.337
C1-H12   1.088
C1-H13   1.087
C1-H14   1.087
N4-H15   1.010
O6-H16   0.969
O7-H17   0.964
C8-H18   1.085
C8-H19   1.089
O11-H20  0.967

angle       value (degrees)
C1-C2-O3    121.8
C1-C2-N4    116.9
O3-C2-N4    121.3
C2-N4-C5    119.3
N4-C5-O6    110.2
N4-C5-O7    110.4
N4-C5-C8    110.5
O6-C5-O7    112.3
O6-C5-C8    106.7
O7-C5-C8    106.6
C5-C8-C9    112.7
C8-C9-O10   124.6
C8-C9-O11   112.8
O10-C9-O11  122.5

### CSc1ccc(Cl)s1

bond    length (Å)
C1-S2   1.809
S2-C3   1.745
C3:C4   1.369
C4:C5   1.421
C5:C6   1.365
C6-Cl7  1.711
C6:S8   1.716
S8:C3   1.730
C1-H9   1.086
C1-H10  1.088
C1-H11  1.087
C4-H12  1.079
C5-H13  1.078

angle      value (degrees)
C1-S2-C3   100.3
S2-C3-C4   127.9
S2-C3-S8   121.0
C4-C3-S8   111.1
C3-C4-C5   113.3
C4-C5-C6   111.6
C5-C6-Cl7  126.6
C5-C6-S8   112.8
Cl7-C6-S8  120.6
C6-S8-C3   91.3

### CCC(=O)P(C)C

bond    length (Å)
C1-C2   1.518
C2-C3   1.516
C3=O4   1.214
C3-P5   1.857
P5-C6   1.841
P5-C7   1.829
C1-H8   1.088
C1-H9   1.087
C1-H10  1.088
C2-H11  1.093
C2-H12  1.094
C6-H13  1.090
C6-H14  1.089
C6-H15  1.088
C7-H16  1.089
C7-H17  1.089
C7-H18  1.087

angle     value (degrees)
C1-C2-C3  112.9
C2-C3-O4  121.9
C2-C3-P5  117.5
O4-C3-P5  120.5
C3-P5-C6  100.1
C3-P5-C7  98.3
C6-P5-C7  101.3